Conformers (calculated, isolated molecules, atoms numbered as in the SMILES, hydrogens last, from a machine-learned potential, ±0.4 kJ/mol)

**CCOc1cc(C)nnn1**

conformer: shape | ΔE (kJ/mol)
1: C1-C2-O3-C4 179°; C2-O3-C4-C5 -179° | 0.00
2: C1-C2-O3-C4 180°; C2-O3-C4-C5 180° | 1.84
3: C1-C2-O3-C4 80°; C2-O3-C4-C5 -179° | 3.02
4: C1-C2-O3-C4 -180°; C2-O3-C4-C5 0° | 18.41

**CCOc1cc(/C=C\[N+](=O)[O-])c(C)c(Cl)c1C#N**

1: C1-C2-O3-C4 -177°; C2-O3-C4-C5 -3°; C5-C6-C7-C8 50°; C7-C8-N9-O10 38° | 0.00
2: C1-C2-O3-C4 -179°; C2-O3-C4-C5 -1°; C5-C6-C7-C8 127°; C7-C8-N9-O10 -26° | 1.18
3: C1-C2-O3-C4 -73°; C2-O3-C4-C5 -10°; C5-C6-C7-C8 49°; C7-C8-N9-O10 38° | 2.19
4: C1-C2-O3-C4 81°; C2-O3-C4-C5 0°; C5-C6-C7-C8 51°; C7-C8-N9-O10 39° | 5.15

**CCOc1cc(/C=N\O)cs1**

1: C1-C2-O3-C4 179°; C2-O3-C4-C5 2°; C5-C6-C7-N8 1°; C7-N8-O9-H19 180° | 0.00
2: C1-C2-O3-C4 -180°; C2-O3-C4-C5 0°; C5-C6-C7-N8 179°; C7-N8-O9-H19 -180° | 0.03
3: C1-C2-O3-C4 -178°; C2-O3-C4-C5 -179°; C5-C6-C7-N8 -180°; C7-N8-O9-H19 180° | 3.56
4: C1-C2-O3-C4 78°; C2-O3-C4-C5 5°; C5-C6-C7-N8 0°; C7-N8-O9-H19 -180° | 4.19

**CCOc1cc(/C=N\O)nnc1OC**

1: C1-C2-O3-C4 -179°; C2-O3-C4-C5 0°; C5-C6-C7-N8 180°; C7-N8-O9-H22 0°; N11-C12-O13-C14 0°; hydrogen bond O9-H···N10 1.73 Å | 0.00
2: C1-C2-O3-C4 -179°; C2-O3-C4-C5 -1°; C5-C6-C7-N8 0°; C7-N8-O9-H22 -180°; N11-C12-O13-C14 1° | 3.30
3: C1-C2-O3-C4 79°; C2-O3-C4-C5 3°; C5-C6-C7-N8 0°; C7-N8-O9-H22 -180°; N11-C12-O13-C14 -1° | 7.59
4: C1-C2-O3-C4 158°; C2-O3-C4-C5 -144°; C5-C6-C7-N8 180°; C7-N8-O9-H22 0°; N11-C12-O13-C14 0°; hydrogen bond O9-H···N10 1.74 Å | 12.79
5: C1-C2-O3-C4 -180°; C2-O3-C4-C5 -121°; C5-C6-C7-N8 179°; C7-N8-O9-H22 0°; N11-C12-O13-C14 0°; hydrogen bond O9-H···N10 1.74 Å | 13.77